# Reaction thermochemistry (computed, isolated molecules, 298.15 K, from a machine-learned potential, ±3 kJ/mol)

reaction,reaction enthalpy (kJ/mol),ΔG (kJ/mol),log10 K
Fc1coc(-c2ccccc2)c1 + ClCl = Fc1coc(-c2ccccc2Cl)c1 + Cl,-114,-111,19.4